Calculated proton affinities (isolated molecules, 298.15 K, machine-learned potential, ±0.4 kcal/mol)

**C=CC(O)CCF**

ion formed,atom,proton affinity (kcal/mol)
C=CC([OH2+])CCF,O,196.8

**CN(C)COCN(C)C**

ion formed,atom,proton affinity (kcal/mol)
CN(C)COC[NH+](C)C,N,237.4

**CC(N)(C#N)CF**

ion formed,atom,proton affinity (kcal/mol)
CC([NH3+])(C#N)CF,N,201.3
CC(N)(C#[NH+])CF,N,189.7